Calculated reaction enthalpies from bond strengths (gas phase, 298.15 K, bond dissociation enthalpies in kJ/mol, ±2 kJ/mol)

COC(=O)C(Cl)Cl + BrBr → Br + O=C(OCBr)C(Cl)Cl: ΔH -36.2 kJ/mol
  broken: H-C in COC(=O)C(Cl)Cl 418.9, Br-Br in BrBr 192.5
  formed: H-Br in Br 364.7, C-Br in O=C(OCBr)C(Cl)Cl 282.9

CN(C=O)CCCO + O → OO + CCCN(C)C=O: ΔH 274.8 kJ/mol
  broken: O-C in CN(C=O)CCCO 411.7, O-H in O 496.4
  formed: O-O in OO 209.5, C-H in CCCN(C)C=O 423.8